Proton affinities, calculated (isolated molecules, 298.15 K, ±0.03 eV):

O=Cc1cccc2cc(C(=O)O)[nH]c12

ion formed: atom, proton affinity (eV)
- O=C(O)c1cc2cccc(C=[OH+])c2[nH]1: O, 8.879
- O=Cc1cccc2cc(C(O)=[OH+])[nH]c12: O, 8.668

O=Cc1cccc2cc(C(F)(F)F)[nH]c12

- [OH+]=Cc1cccc2cc(C(F)(F)F)[nH]c12: O, 8.727

O=Cc1cccc2cc(C3CC3)[nH]c12

- [OH+]=Cc1cccc2cc(C3CC3)[nH]c12: O, 9.093